Calculated positions (Å), a relaxed molecule. Atoms in no particular order

atom x y z
N1 0.060 -0.043 -0.768
H2 -1.809 1.886 1.888
C3 -1.267 1.026 3.752
H4 -0.309 0.074 5.253
H5 2.619 -2.537 -3.535
H6 1.468 -1.853 -4.719
C7 2.152 -1.633 -3.905
O8 -0.725 0.676 0.154
C9 0.027 0.570 -1.883
C10 -0.724 0.104 1.400
O11 -1.611 2.012 4.372
O12 -0.097 -0.871 1.694
O13 1.431 -1.095 -2.786
H14 -0.224 -0.736 3.708
H15 -0.523 1.489 -2.045
H16 -2.619 0.373 2.254
O17 0.742 0.583 -4.120
H18 2.899 -0.921 -4.245
C19 -1.656 0.888 2.283
N20 -0.607 -0.018 4.299
C21 0.770 0.024 -3.051

Bonds of each atom but hydrogen, with their lengths:
N1: O8 1.408, C9 1.273
C3: O11 1.214, C19 1.526, N20 1.351
C7: H5 1.083, H6 1.086, O13 1.436, H18 1.087
O8: N1 1.408, C10 1.371
C9: N1 1.273, H15 1.083, C21 1.488
C10: O8 1.371, O12 1.196, C19 1.504
O11: C3 1.214
O12: C10 1.196
O13: C7 1.436, C21 1.326
O17: C21 1.207
C19: H2 1.084, C3 1.526, C10 1.504, H16 1.092
N20: C3 1.351, H4 1.004, H14 1.006
C21: C9 1.488, O13 1.326, O17 1.207

Double bonds: N1=C9, C3=O11, C10=O12, O17=C21

SMILES: COC(=O)/C=N/OC(=O)CC(N)=O

Atoms in the order of the SMILES: C7, O13, C21, O17, C9, N1, O8, C10, O12, C19, C3, N20, O11